Computed bond strengths (gas phase, 298.15 K, ±2 kJ/mol)

NCCC(=O)Nc1cccc(CO)c1:

bond	radicals formed	bond dissociation enthalpy (kJ/mol)
C-N	amino radical ([NH2]) + [CH2]CC(=O)Nc1cccc(CO)c1	372.9
C-C	[CH2]N + [CH2]C(=O)Nc1cccc(CO)c1	342.2
C-C	[CH2]CN + O=[C]Nc1cccc(CO)c1	380.7
C-N	NCC[C]=O + [NH]c1cccc(CO)c1	359.3
C-N	[NH]C(=O)CCN + OCc1c[c]ccc1	469.4
C-C	NCCC(=O)Nc1c[c]ccc1 + [CH2]O	414.8
C-O	[CH2]c1cccc(NC(=O)CCN)c1 + hydroxyl radical ([OH])	341.7
N-H	[NH]CCC(=O)Nc1cccc(CO)c1 + hydrogen atom ([H])	421.6
C-H	N[CH]CC(=O)Nc1cccc(CO)c1 + hydrogen atom ([H])	387.4
C-H	NC[CH]C(=O)Nc1cccc(CO)c1 + hydrogen atom ([H])	414.4
N-H	NCCC(=O)[N]c1cccc(CO)c1 + hydrogen atom ([H])	412.0
C-H	NCCC(=O)Nc1[c]ccc(CO)c1 + hydrogen atom ([H])	474.7
C-H	NCCC(=O)Nc1c[c]cc(CO)c1 + hydrogen atom ([H])	470.2
C-H	NCCC(=O)Nc1cc[c]c(CO)c1 + hydrogen atom ([H])	474.1
C-H	NCCC(=O)Nc1cccc([CH]O)c1 + hydrogen atom ([H])	352.6
O-H	NCCC(=O)Nc1cccc(C[O])c1 + hydrogen atom ([H])	438.2
C-H	NCCC(=O)Nc1[c]c(CO)ccc1 + hydrogen atom ([H])	473.6

NCCC(=O)Nc1cccc(F)c1:

bond	radicals formed	bond dissociation enthalpy (kJ/mol)
C-N	amino radical ([NH2]) + [CH2]CC(=O)Nc1cccc(F)c1	371.7
C-C	[CH2]N + [CH2]C(=O)Nc1cccc(F)c1	343.6
C-C	[CH2]CN + O=[C]Nc1cccc(F)c1	383.3
C-N	NCC[C]=O + [NH]c1cccc(F)c1	362.3
C-N	[NH]C(=O)CCN + Fc1c[c]ccc1	470.8
C-F	NCCC(=O)Nc1c[c]ccc1 + fluorine atom ([F])	529.8
N-H	[NH]CCC(=O)Nc1cccc(F)c1 + hydrogen atom ([H])	422.9
C-H	N[CH]CC(=O)Nc1cccc(F)c1 + hydrogen atom ([H])	388.1
C-H	NC[CH]C(=O)Nc1cccc(F)c1 + hydrogen atom ([H])	400.6
N-H	NCCC(=O)[N]c1cccc(F)c1 + hydrogen atom ([H])	415.9
C-H	NCCC(=O)Nc1[c]ccc(F)c1 + hydrogen atom ([H])	477.6
C-H	NCCC(=O)Nc1c[c]cc(F)c1 + hydrogen atom ([H])	472.5
C-H	NCCC(=O)Nc1cc[c]c(F)c1 + hydrogen atom ([H])	484.5
C-H	NCCC(=O)Nc1[c]c(F)ccc1 + hydrogen atom ([H])	483.1

NCCC(=O)Nc1cccc([N+](=O)[O-])c1:

bond	radicals formed	bond dissociation enthalpy (kJ/mol)
C-N	amino radical ([NH2]) + [CH2]CC(=O)Nc1cccc([N+](=O)[O-])c1	374.1
C-C	[CH2]N + [CH2]C(=O)Nc1cccc([N+](=O)[O-])c1	346.1
C-C	[CH2]CN + O=[C]Nc1cccc([N+](=O)[O-])c1	388.1
C-N	NCC[C]=O + [NH]c1cccc([N+](=O)[O-])c1	368.8
C-N	[NH]C(=O)CCN + O=[N+]([O-])c1c[c]ccc1	475.6
N-H	[NH]CCC(=O)Nc1cccc([N+](=O)[O-])c1 + hydrogen atom ([H])	422.8
C-H	N[CH]CC(=O)Nc1cccc([N+](=O)[O-])c1 + hydrogen atom ([H])	388.7
C-H	NC[CH]C(=O)Nc1cccc([N+](=O)[O-])c1 + hydrogen atom ([H])	400.6
N-H	NCCC(=O)[N]c1cccc([N+](=O)[O-])c1 + hydrogen atom ([H])	424.7
C-H	NCCC(=O)Nc1[c]ccc([N+](=O)[O-])c1 + hydrogen atom ([H])	475.4
C-H	NCCC(=O)Nc1c[c]cc([N+](=O)[O-])c1 + hydrogen atom ([H])	473.4
C-H	NCCC(=O)Nc1cc[c]c([N+](=O)[O-])c1 + hydrogen atom ([H])	485.8
C-H	NCCC(=O)Nc1[c]c([N+](=O)[O-])ccc1 + hydrogen atom ([H])	485.6
C-N	NCCC(=O)Nc1c[c]ccc1 + O=[N+][O-]	310.4

NCc1cccc(NC(=O)CBr)c1:

bond	radicals formed	bond dissociation enthalpy (kJ/mol)
C-N	amino radical ([NH2]) + [CH2]c1cccc(NC(=O)CBr)c1	308.2
C-C	[CH2]N + O=C(CBr)Nc1c[c]ccc1	400.4
C-N	NCc1c[c]ccc1 + [NH]C(=O)CBr	471.9
C-N	[NH]c1cccc(CN)c1 + O=[C]CBr	353.4
C-C	NCc1cccc(N[C]=O)c1 + [CH2]Br	360.1
C-Br	[CH2]C(=O)Nc1cccc(CN)c1 + bromine atom ([Br])	275.5
N-H	[NH]Cc1cccc(NC(=O)CBr)c1 + hydrogen atom ([H])	417.9
C-H	N[CH]c1cccc(NC(=O)CBr)c1 + hydrogen atom ([H])	337.8
C-H	NCc1[c]ccc(NC(=O)CBr)c1 + hydrogen atom ([H])	473.9
C-H	NCc1c[c]cc(NC(=O)CBr)c1 + hydrogen atom ([H])	471.2
C-H	NCc1cc[c]c(NC(=O)CBr)c1 + hydrogen atom ([H])	476.4
N-H	NCc1cccc([N]C(=O)CBr)c1 + hydrogen atom ([H])	415.3
C-H	NCc1cccc(NC(=O)[CH]Br)c1 + hydrogen atom ([H])	393.0
C-H	NCc1[c]c(NC(=O)CBr)ccc1 + hydrogen atom ([H])	472.8